Tautomeric equilibria, computed (gas phase, 298.15 K, ±0.5 kcal/mol)

tautomer A                tautomer B             ΔH (A to B) (kcal/mol)  ΔG (A to B) (kcal/mol)  B at equilibrium (%)
ClC1=CC=CC(=Cc2ccccc2)N1  Clc1cccc(Cc2ccccc2)n1  -19.5                   -19.3                   >99
FC(F)(F)c1cccc(=S)[nH]1   FC(F)(F)c1cccc(S)n1    -4.3                    -4.6                    >99
FC1=CC=CC(=Cc2ccccc2)N1   Fc1cccc(Cc2ccccc2)n1   -22.1                   -21.9                   >99
Fc1cccc(=S)[nH]1          Fc1cccc(S)n1           -7.5                    -7.9                    >99
N#Cc1cccc(C(=N)O)n1       N#Cc1cccc(C(N)=O)n1    -12.1                   -12.6                   >99
N#Cc1cccc(=N)[nH]1        N#Cc1cccc(N)n1         -15.8                   -15.7                   >99
N#Cc1cccc(=O)[nH]1        N#Cc1cccc(O)n1         -2.7                    -2.5                    99